## Calculated geometry of NC(=O)c1ccc(NO)cc1, C7H8N2O2 (isolated molecules, Å, at the energy minimum)

Rotational constants (GHz): 3.397, 0.564, 0.488

19
NC(=O)c1ccc(NO)cc1
H -1.37 2.58 -3.29
N 1.15 -1.63 2.29
C -1.46 1.03 -2.01
C -0.83 -1.04 1.06
N -0.81 2.06 -2.64
C 1.29 -0.13 0.36
O 2.39 -1.08 2.69
C -0.72 0.38 -0.89
O -2.56 0.65 -2.36
H 3.00 -1.82 2.57
H 1.26 1.07 -1.39
C 0.66 0.50 -0.70
H 0.56 -1.61 3.12
H 2.36 -0.03 0.51
C -1.45 -0.41 0.00
H -2.52 -0.51 -0.16
H -0.09 2.56 -2.16
H -1.41 -1.64 1.75
C 0.55 -0.90 1.25